Electron affinities of radicals (computed, isolated molecules, 298.15 K, from a machine-learned potential, ±0.5 kcal/mol)

| radical | anion | electron affinity (kcal/mol) |
| --- | --- | --- |
| CC([CH]C=O)CC=O | CC([CH-]C=O)CC=O | 49.6 |